Electron affinities of radicals, computed (gas phase, 298.15 K, ±1.9 kJ/mol):

| radical | anion | electron affinity (kJ/mol) |
| --- | --- | --- |
| CC(Br)C[CH]S(C)=O | CC(Br)C[CH-]S(C)=O | 189 |
| [CH2]S(=O)CCC(C)Br | [CH2-]S(=O)CCC(C)Br | 189 |